Reaction energies, calculated (isolated molecules, 298.15 K, machine-learned potential, ±3 kJ/mol)

reaction	ΔH (kJ/mol)
CCC(O)(O)C(O)OC(F)(F)F → CCC(=O)C(O)OC(F)(F)F + O	33
CCC(O)(C#N)C(O)OC(F)(F)F → CCC(=O)C(O)OC(F)(F)F + C#N	48
CCC(O)C(O)[Si](C)(C)C → CCC(=O)C(O)[Si](C)(C)C + [H][H]	40
CCC + C[Si](C)(C)C(O)C=O → CCC(=O)C(O)[Si](C)(C)C + C	-42
CCC(=O)C(C)=O + [H][H] → CCC(O)C(C)=O	-79
CC(=O)C(O)CCCl + Cl → CCC(O)C(C)=O + ClCl	121
CC(C)C(O)C(=O)CCCCl + Cl → CCCC(=O)C(O)C(C)C + ClCl	120
CCCC(O)(OC)C(O)C(C)C → CCCC(=O)C(O)C(C)C + CO	22